Loss of hydrogen from the alcohol by substituent, computed (gas phase, 298.15 K, ±0.6 kcal/mol):

substituent,molecule,product,reaction enthalpy (kcal/mol)
methyl,CCC(O)CC#N,CCC(=O)CC#N + [H][H],16.7
benzyl,N#CCC(O)CCc1ccccc1,N#CCC(=O)CCc1ccccc1 + [H][H],16.8
H,CC(O)CC#N,CC(=O)CC#N + [H][H],17.1
phenyl,N#CCC(O)Cc1ccccc1,N#CCC(=O)Cc1ccccc1 + [H][H],17.6
fluoromethyl,N#CCC(O)CCF,N#CCC(=O)CCF + [H][H],18.6
acetyl,CC(=O)CC(O)CC#N,CC(=O)CC(=O)CC#N + [H][H],19.5
methoxy,COCC(O)CC#N,COCC(=O)CC#N + [H][H],20.0
methylsulfonyl,CS(=O)(=O)CC(O)CC#N,CS(=O)(=O)CC(=O)CC#N + [H][H],20.4
cyano,N#CCC(O)CC#N,N#CCC(=O)CC#N + [H][H],20.6
acetamido,CC(=O)NCC(O)CC#N,CC(=O)NCC(=O)CC#N + [H][H],20.9